## Computed enthalpies of isomers (gas phase, 298.15 K)

### C12H13NSi (±0.01 eV)

| isomer | relative enthalpy (eV) |
| --- | --- |
| N#Cc1ccc(/C(=C\[SiH3])C2CC2)cc1 | 0.000 |
| N#Cc1ccc(/C(=C/[SiH3])C2CC2)cc1 | 0.012 |

### C15H22N2O2 (±0.013 eV)

| isomer | relative enthalpy (eV) |
| --- | --- |
| C[C@@H](C[C@@H]1CCC[C@H](C(N)=O)C1)c1cnccc1O | 0.000 |
| C[C@@H](C[C@H]1CCC[C@@H](C(N)=O)C1)c1cnccc1O | 0.018 |
| C[C@@H](C[C@H]1CCC[C@H](C(N)=O)C1)c1cnccc1O | 0.039 |
| C[C@@H](C[C@@H]1CCC[C@@H](C(N)=O)C1)c1cnccc1O | 0.119 |

### C9H12O2S (±0.01 eV)

| isomer | relative enthalpy (eV) |
| --- | --- |
| C=C/C=C/S[C@@H](C=C)C(=O)OC | 0.000 |
| C=C/C=C\S[C@@H](C=C)C(=O)OC | 0.012 |

### C9H22O2Si (±0.02 eV)

| isomer | relative enthalpy (eV) |
| --- | --- |
| CC(C)(C)C(O)(O)C[Si](C)(C)C | 0.000 |
| CC(C)[C@@H](O)[C@H](O)C[Si](C)(C)C | 0.391 |
| CO[C@@](O)(CC(C)C)[Si](C)(C)C | 0.985 |
| CCC(C[Si](C)(C)C)(OC)OC | 1.112 |

### C19H23ClN2O2 (±0.015 eV)

| isomer | relative enthalpy (eV) |
| --- | --- |
| CCOCCc1c(NC(=O)[C@@H]2C[C@@H]2CN)c(Cl)cc2ccccc12 | 0.000 |
| CCOCCc1c(NC(=O)[C@@H]2C[C@H]2CN)c(Cl)cc2ccccc12 | 0.029 |

### C10H14N2 (±0.01 eV)

| isomer | relative enthalpy (eV) |
| --- | --- |
| NC/N=C/CCc1ccccc1 | 0.000 |
| NC/N=C\CCc1ccccc1 | 0.123 |

### C13H14FN3O3 (±0.013 eV)

| isomer | relative enthalpy (eV) |
| --- | --- |
| CC(=O)NC(=O)[C@@H]1N[C@@H](C=O)Nc2cc(F)cc(C)c21 | 0.000 |
| CC(=O)NC(=O)[C@@H]1N[C@H](C=O)Nc2cc(F)cc(C)c21 | 0.177 |

### C13H26FN3O6S (±0.015 eV)

| isomer | relative enthalpy (eV) |
| --- | --- |
| C[C@@H]([C@@H](O)S(=O)(=O)N[C@@H](C)[C@H](F)C(N)=O)[C@H]1CCC[C@H](NO)CO1 | 0.000 |
| C[C@@H]([C@@H]1CCC[C@@H](NO)CO1)[C@@H](O)S(=O)(=O)N[C@H](C)[C@H](F)C(N)=O | 0.016 |
| C[C@@H]([C@@H]1CCC[C@H](NO)CO1)[C@@H](O)S(=O)(=O)N[C@H](C)[C@@H](F)C(N)=O | 0.019 |
| C[C@@H]([C@@H]1CCC[C@H](NO)CO1)[C@@H](O)S(=O)(=O)N[C@@H](C)[C@H](F)C(N)=O | 0.032 |